Enthalpies of homolysis, computed (isolated molecules, 298.15 K, ±2 kJ/mol)

C=C(C)C(C)(O)C#N

bond: radicals formed; enthalpy of homolysis (kJ/mol)
C-C: C=C(C)[C](O)C#N + [CH3]; 286.1
C-O: C=C(C)[C](C)C#N + [OH]; 310.9
C-C: C=[C]C + C[C](O)C#N; 354.0
C-H: [CH2]C(=C)C(C)(O)C#N + [H]; 371.8
C-C: C=C(C)[C](C)O + [C]#N; 415.0
C-C: C=[C]C(C)(O)C#N + [CH3]; 424.8
C-H: [CH2]C(O)(C#N)C(=C)C + [H]; 435.8
O-H: C=C(C)C(C)([O])C#N + [H]; 452.9
C-H: [CH]=C(C)C(C)(O)C#N + [H]; 469.2

CCC1CCCC(CO)O1

C-C: CCC1CCC[CH]O1 + [CH2]O; 363.5
C-C: [CH2]C + OCC1CCC[CH]O1; 369.4
C-C: [CH3] + [CH2]C1CCCC(CO)O1; 380.1
C-H: CCC1CCCC([CH]O)O1 + [H]; 399.0
C-H: CC[C]1CCCC(CO)O1 + [H]; 400.3
C-H: CCC1CCC[C](CO)O1 + [H]; 402.9
C-O: [CH2]C1CCCC(CC)O1 + [OH]; 404.8
C-H: CCC1C[CH]CC(CO)O1 + [H]; 414.4
C-H: C[CH]C1CCCC(CO)O1 + [H]; 418.5
C-H: CCC1[CH]CCC(CO)O1 + [H]; 420.9
C-H: CCC1CC[CH]C(CO)O1 + [H]; 421.1
C-H: [CH2]CC1CCCC(CO)O1 + [H]; 425.0
O-H: CCC1CCCC(C[O])O1 + [H]; 450.3

N#CCOC(=O)CC1CC1

C-O: [CH2]C#N + [O]C(=O)CC1CC1; 320.1
C-H: N#CCOC(=O)[CH]C1CC1 + [H]; 376.0
C-H: N#C[CH]OC(=O)CC1CC1 + [H]; 377.9
C-C: N#CCO[C]=O + [CH2]C1CC1; 388.7
C-C: [CH2]C(=O)OCC#N + [CH]1CC1; 397.1
C-O: N#CC[O] + O=[C]CC1CC1; 420.0
C-H: N#CCOC(=O)C[C]1CC1 + [H]; 447.5
C-H: N#CCOC(=O)CC1[CH]C1 + [H]; 456.4
C-C: [C]#N + [CH2]OC(=O)CC1CC1; 478.8

NCCC=CC1CC1

C-C: [CH2]N + [CH2]C=CC1CC1; 278.8
C-H: NC[CH]C=CC1CC1 + [H]; 358.1
C-N: [NH2] + [CH2]CC=CC1CC1; 363.9
C-H: N[CH]CC=CC1CC1 + [H]; 384.5
C-H: NCCC=C[C]1CC1 + [H]; 398.7
N-H: [NH]CCC=CC1CC1 + [H]; 421.7
C-C: [CH2]CN + [CH]=CC1CC1; 424.5
C-H: NCCC=[C]C1CC1 + [H]; 449.4
C-H: NCC[C]=CC1CC1 + [H]; 452.8
C-H: NCCC=CC1[CH]C1 + [H]; 456.9
C-C: [CH]=CCCN + [CH]1CC1; 462.6

CC(=O)CN(C=O)COC(F)(F)F

C-C: C[C]=O + [CH2]N(C=O)COC(F)(F)F; 330.8
C-C: [CH3] + O=[C]CN(C=O)COC(F)(F)F; 361.6
C-H: CC(=O)[CH]N(C=O)COC(F)(F)F + [H]; 365.3
C-N: [CH2]C(C)=O + O=C[N]COC(F)(F)F; 381.9
C-O: [CH2]N(C=O)CC(C)=O + [O]C(F)(F)F; 394.0
C-H: CC(=O)CN([C]=O)COC(F)(F)F + [H]; 399.2
C-N: CC(=O)C[N]C=O + [CH2]OC(F)(F)F; 403.6
C-H: [CH2]C(=O)CN(C=O)COC(F)(F)F + [H]; 404.6
C-N: CC(=O)C[N]COC(F)(F)F + [CH]=O; 405.0
C-H: CC(=O)CN([CH]OC(F)(F)F)C=O + [H]; 411.4
C-O: CC(=O)CN(C=O)C[O] + F[C](F)F; 432.0
C-F: CC(=O)CN(C=O)CO[C](F)F + [F]; 538.0

CSC1CN(N(C)C)CCO1

N-N: CSC1C[N]CCO1 + C[N]C; 239.8
C-N: C[N]N1CCOC(SC)C1 + [CH3]; 267.3
C-S: C[S] + CN(C)N1C[CH]OCC1; 300.7
C-S: [CH3] + CN(C)N1CCOC([S])C1; 307.2
C-H: CS[C]1CN(N(C)C)CCO1 + [H]; 388.3
C-H: CSC1[CH]N(N(C)C)CCO1 + [H]; 388.8
C-H: [CH2]N(C)N1CCOC(SC)C1 + [H]; 388.8
C-H: CSC1CN(N(C)C)[CH]CO1 + [H]; 390.5
C-H: [CH2]SC1CN(N(C)C)CCO1 + [H]; 392.6
C-H: CSC1CN(N(C)C)C[CH]O1 + [H]; 408.3

C=CC(CC(C=C)C(C)C)C(=O)O

C-C: C=C[CH]C(=O)O + [CH2]C(C=C)C(C)C; 294.0
C-C: C=C[CH]CC(C=C)C(=O)O + C[CH]C; 301.9
C-C: [CH2]C(C=C)C(=O)O + C=C[CH]C(C)C; 315.2
C-C: C=C[CH]CC(C=C)C(C)C + O=[C]O; 323.9
C-H: C=C[C](CC(C=C)C(C)C)C(=O)O + [H]; 331.7
C-H: C=C[C](CC(C=C)C(=O)O)C(C)C + [H]; 350.5
C-C: C=CC([CH]C)CC(C=C)C(=O)O + [CH3]; 365.4
C-C: [CH]=C + C=CC(C[CH]C(=O)O)C(C)C; 389.5
C-H: C=CC(CC(C=C)C(=O)O)[C](C)C + [H]; 404.1
C-H: C=CC([CH]C(C=C)C(C)C)C(=O)O + [H]; 414.0
C-C: C=CC(C[CH]C(C)C)C(=O)O + [CH]=C; 414.8
C-H: [CH2]C(C)C(C=C)CC(C=C)C(=O)O + [H]; 423.9
C-H: C=[C]C(CC(C=C)C(=O)O)C(C)C + [H]; 448.6
C-O: C=CC([C]=O)CC(C=C)C(C)C + [OH]; 454.7
O-H: C=CC(CC(C=C)C(C)C)C([O])=O + [H]; 456.2
C-H: C=[C]C(CC(C=C)C(C)C)C(=O)O + [H]; 458.3
C-H: [CH]=CC(CC(C=C)C(=O)O)C(C)C + [H]; 465.5
C-H: [CH]=CC(CC(C=C)C(C)C)C(=O)O + [H]; 467.3

CC(C)(C)CSCC=O

C-S: CC(C)(C)C[S] + [CH2]C=O; 277.7
C-S: [CH2]C(C)(C)C + O=CC[S]; 317.6
C-C: [CH2]SCC(C)(C)C + [CH]=O; 320.0
C-C: C[C](C)C + [CH2]SCC=O; 337.5
C-H: CC(C)(C)CS[CH]C=O + [H]; 348.5
C-C: [CH3] + C[C](C)CSCC=O; 357.7
C-H: CC(C)(C)CSC[C]=O + [H]; 378.7
C-H: CC(C)(C)[CH]SCC=O + [H]; 394.0
C-H: [CH2]C(C)(C)CSCC=O + [H]; 428.2